## Proton affinities, computed (gas phase, 298.15 K, ±0.4 kcal/mol)

### OC1CCCC(S)O1

ion formed,atom,proton affinity (kcal/mol)
OC1CCCC(S)[OH+]1,O,198.6
OC1CCCC([SH2+])O1,S,198.2
[OH2+]C1CCCC(S)O1,O,185.8

### OC1CCCCO1

ion formed,atom,proton affinity (kcal/mol)
OC1CCCC[OH+]1,O,198.8